Calculated tautomeric equilibria (isolated molecules, 298.15 K, machine-learned potential, ±0.018 eV):

tautomer A: tautomer B, ΔH (A to B) (eV), ΔG (A to B) (eV), B at equilibrium (%)
CC(=O)N(C)CC(N)=O: CC(=O)N(C)C=C(N)O, 0.907, 0.930, <1
CC(=O)N(C)CC(N)=O: CC(=O)N(C)CC(=N)O, 0.582, 0.577, <1
CC(=O)N(C)CC(N)=O: C=C(O)N(C)CC(=N)O, 1.600, 1.628, <1
CC(=O)N(C)CC(N)=O: C=C(O)N(C)C=C(N)O, 2.019, 2.023, <1
CC(=O)Oc1ccc([N+](=O)[O-])[nH]1: C=C(O)Oc1ccc([N+](=O)[O-])[nH]1, 1.189, 1.202, <1